Vibrations of FC(F)(F)[C@H]1CCCC[C@H]1C1CC1, C10H15F3, computed (isolated molecules, harmonic)

Vibrational wavenumbers, cm⁻¹: 71, 86, 98, 139, 162, 187, 252, 280, 296, 314, 350, 384, 426, 486, 522, 551, 578, 637, 706, 761, 801, 817, 832, 858, 873, 910, 923, 930, 960, 986, 1025, 1051, 1056, 1076, 1081, 1091, 1109, 1135, 1141, 1170, 1179, 1204, 1209, 1231, 1248, 1280, 1290, 1309, 1323, 1336, 1345, 1371, 1378, 1390, 1394, 1425, 1447, 1476, 1488, 1496, 1500, 1512, 1520, 3018, 3021, 3031, 3034, 3040, 3050, 3081, 3081, 3086, 3099, 3139, 3150, 3167, 3226, 3242
Zero-point energy: 627.6 kJ/mol
Entropy at 298.15 K (vibrations below 60 cm^-1 counted as 60): 446.8 J/(mol K)
Rotational constants (GHz): 0.965, 0.772, 0.514